Effects of one substituent, calculated (gas phase, 298.15 K, ±0.5 kcal/mol):

Bond dissociation enthalpy:

| substituent | molecule | product | bond dissociation enthalpy (kcal/mol) |
| --- | --- | --- | --- |
| vinyl | C=CCNC(=O)NCCC | C=C[CH]NC(=O)NCCC + [H] | 79.0 |
| acetyl | CCCNC(=O)NCC(C)=O | CCCNC(=O)N[CH]C(C)=O + [H] | 79.0 |
| ethynyl | C#CCNC(=O)NCCC | C#C[CH]NC(=O)NCCC + [H] | 81.9 |
| methoxycarbonyl | CCCNC(=O)NCC(=O)OC | CCCNC(=O)N[CH]C(=O)OC + [H] | 82.9 |
| cyano | CCCNC(=O)NCC#N | CCCNC(=O)N[CH]C#N + [H] | 85.8 |
| nitro | CCCNC(=O)NC[N+](=O)[O-] | CCCNC(=O)N[CH][N+](=O)[O-] + [H] | 87.1 |
| methylthio | CCCNC(=O)NCSC | CCCNC(=O)N[CH]SC + [H] | 91.2 |
| cyclopropyl | CCCNC(=O)NCC1CC1 | CCCNC(=O)N[CH]C1CC1 + [H] | 92.5 |
| amino | CCCNC(=O)NCN | CCCNC(=O)N[CH]N + [H] | 92.8 |
| methylsulfonyl | CCCNC(=O)NCS(C)(=O)=O | CCCNC(=O)N[CH]S(C)(=O)=O + [H] | 93.0 |
| mercapto | CCCNC(=O)NCS | CCCNC(=O)N[CH]S + [H] | 93.6 |
| H | CCCNC(=O)NC | [CH2]NC(=O)NCCC + [H] | 93.6 |
| methyl | CCCNC(=O)NCC | C[CH]NC(=O)NCCC + [H] | 93.6 |
| trifluoromethyl | CCCNC(=O)NCC(F)(F)F | CCCNC(=O)N[CH]C(F)(F)F + [H] | 94.4 |
| tert-butyl | CCCNC(=O)NCC(C)(C)C | CCCNC(=O)N[CH]C(C)(C)C + [H] | 94.4 |
| benzyl | CCCNC(=O)NCCc1ccccc1 | CCCNC(=O)N[CH]Cc1ccccc1 + [H] | 94.4 |
| isopropyl | CCCNC(=O)NCC(C)C | CCCNC(=O)N[CH]C(C)C + [H] | 94.7 |
| methoxy | CCCNC(=O)NCOC | CCCNC(=O)N[CH]OC + [H] | 95.2 |
| bromo | CCCNC(=O)NCBr | CCCNC(=O)N[CH]Br + [H] | 96.5 |
| acetoxy | CCCNC(=O)NCOC(C)=O | CCCNC(=O)N[CH]OC(C)=O + [H] | 99.1 |

| substituent | molecule | product | bond dissociation enthalpy (kcal/mol) |
| --- | --- | --- | --- |
| dimethylamino | C=Cc1nccc(N(C)C)n1 | C=Cc1nc[c]c(N(C)C)n1 + [H] | 112.6 |
| phenyl | C=Cc1nccc(-c2ccccc2)n1 | C=Cc1nc[c]c(-c2ccccc2)n1 + [H] | 113.3 |
| ethyl | C=Cc1nccc(CC)n1 | C=Cc1nc[c]c(CC)n1 + [H] | 114.3 |
| isopropyl | C=Cc1nccc(C(C)C)n1 | C=Cc1nc[c]c(C(C)C)n1 + [H] | 114.4 |
| aminomethyl | C=Cc1nccc(CN)n1 | C=Cc1nc[c]c(CN)n1 + [H] | 114.5 |
| acetoxy | C=Cc1nccc(OC(C)=O)n1 | C=Cc1nc[c]c(OC(C)=O)n1 + [H] | 114.9 |
| methylthio | C=Cc1nccc(SC)n1 | C=Cc1nc[c]c(SC)n1 + [H] | 115.0 |
| mercapto | C=Cc1nccc(S)n1 | C=Cc1nc[c]c(S)n1 + [H] | 115.1 |
| ethynyl | C#Cc1ccnc(C=C)n1 | C#Cc1[c]cnc(C=C)n1 + [H] | 115.5 |
| bromo | C=Cc1nccc(Br)n1 | C=Cc1nc[c]c(Br)n1 + [H] | 115.9 |
| methoxy | C=Cc1nccc(OC)n1 | C=Cc1nc[c]c(OC)n1 + [H] | 116.1 |
| chloro | C=Cc1nccc(Cl)n1 | C=Cc1nc[c]c(Cl)n1 + [H] | 116.1 |
| trifluoromethyl | C=Cc1nccc(C(F)(F)F)n1 | C=Cc1nc[c]c(C(F)(F)F)n1 + [H] | 116.2 |
| hydroxy | C=Cc1nccc(O)n1 | C=Cc1nc[c]c(O)n1 + [H] | 116.3 |
| methoxycarbonyl | C=Cc1nccc(C(=O)OC)n1 | C=Cc1nc[c]c(C(=O)OC)n1 + [H] | 116.4 |
| acetyl | C=Cc1nccc(C(C)=O)n1 | C=Cc1nc[c]c(C(C)=O)n1 + [H] | 116.6 |
| formyl | C=Cc1nccc(C=O)n1 | C=Cc1nc[c]c(C=O)n1 + [H] | 116.7 |
| nitro | C=Cc1nccc([N+](=O)[O-])n1 | C=Cc1nc[c]c([N+](=O)[O-])n1 + [H] | 117.1 |
| carbamoyl | C=Cc1nccc(C(N)=O)n1 | C=Cc1nc[c]c(C(N)=O)n1 + [H] | 117.2 |
| methylsulfonyl | C=Cc1nccc(S(C)(=O)=O)n1 | C=Cc1nc[c]c(S(C)(=O)=O)n1 + [H] | 117.4 |

Proton affinity:

| substituent | molecule | product | proton affinity (kcal/mol) |
| --- | --- | --- | --- |
| nitro | C#Cc1cnc([N+](=O)[O-])cn1 | C#Cc1cnc([N+](=O)[O-])c[nH+]1 | 198.7 |
| cyano | C#Cc1cnc(C#N)cn1 | C#Cc1cnc(C#N)c[nH+]1 | 199.4 |
| trifluoromethyl | C#Cc1cnc(C(F)(F)F)cn1 | C#Cc1cnc(C(F)(F)F)c[nH+]1 | 203.1 |
| fluoro | C#Cc1cnc(F)cn1 | C#Cc1cnc(F)c[nH+]1 | 204.4 |
| carboxy | C#Cc1cnc(C(=O)O)cn1 | C#Cc1cnc(C(=O)O)c[nH+]1 | 206.0 |
| chloro | C#Cc1cnc(Cl)cn1 | C#Cc1cnc(Cl)c[nH+]1 | 206.2 |
| bromo | C#Cc1cnc(Br)cn1 | C#Cc1cnc(Br)c[nH+]1 | 206.8 |
| acetyl | C#Cc1cnc(C(C)=O)cn1 | C#Cc1cnc(C(C)=O)c[nH+]1 | 209.9 |
| ethynyl | C#Cc1cnc(C#C)cn1 | C#Cc1c[nH+]c(C#C)cn1 | 210.4 |
| H | C#Cc1cnccn1 | C#Cc1cncc[nH+]1 | 210.7 |
| methoxycarbonyl | C#Cc1cnc(C(=O)OC)cn1 | C#Cc1cnc(C(=O)OC)c[nH+]1 | 210.8 |
| hydroxy | C#Cc1cnc(O)cn1 | C#Cc1cnc(O)c[nH+]1 | 211.7 |
| acetoxy | C#Cc1cnc(OC(C)=O)cn1 | C#Cc1cnc(OC(C)=O)c[nH+]1 | 213.1 |
| vinyl | C#Cc1cnc(C=C)cn1 | C#Cc1cnc(C=C)c[nH+]1 | 214.7 |
| ethyl | C#Cc1cnc(CC)cn1 | C#Cc1cnc(CC)c[nH+]1 | 215.4 |
| hydroxymethyl | C#Cc1cnc(CO)cn1 | C#Cc1cnc(CO)c[nH+]1 | 215.5 |
| isopropyl | C#Cc1cnc(C(C)C)cn1 | C#Cc1cnc(C(C)C)c[nH+]1 | 216.1 |
| phenyl | C#Cc1cnc(-c2ccccc2)cn1 | C#Cc1cnc(-c2ccccc2)c[nH+]1 | 216.8 |
| amino | C#Cc1cnc(N)cn1 | C#Cc1cnc(N)c[nH+]1 | 218.1 |
| dimethylamino | C#Cc1cnc(N(C)C)cn1 | C#Cc1cnc(N(C)C)c[nH+]1 | 223.7 |